## Tautomers (calculated, isolated molecules, 298.15 K, from a machine-learned potential, ±0.6 kcal/mol)

| tautomer A | tautomer B | ΔH (A to B) (kcal/mol) | ΔG (A to B) (kcal/mol) |
| --- | --- | --- | --- |
| N#CC1CC(=C(O)O)C(=O)O1 | N#CC1CC(C(=O)O)C(=O)O1 | -8.2 | -8.5 |
| N#CC1CC(C(=O)O)=C(O)O1 | N#CC1CC(C(=O)O)C(=O)O1 | -8.3 | -8.5 |
| N=C1CC(S)=CC(Cc2ccccc2)=N1 | Nc1cc(S)cc(Cc2ccccc2)n1 | -24.7 | -24.5 |
| NC1=CC(=S)CC(Cc2ccccc2)=N1 | Nc1cc(S)cc(Cc2ccccc2)n1 | -18.8 | -18.5 |
| N=C1C=C(S)CC(Cc2ccccc2)=N1 | Nc1cc(S)cc(Cc2ccccc2)n1 | -23.5 | -23.4 |
| N=C1C=C(S)CC(=Cc2ccccc2)N1 | Nc1cc(S)cc(Cc2ccccc2)n1 | -23.4 | -23.5 |
| Nc1ccc(C2N=C(O)C2C2CC2)cc1 | Nc1ccc(C2NC(=O)C2C2CC2)cc1 | -16.6 | -16.6 |
| Nc1ccc(C2NC(O)=C2C2CC2)cc1 | Nc1ccc(C2NC(=O)C2C2CC2)cc1 | -30.7 | -30.3 |
| C=C(O)NC1CCC(C#N)CC1 | CC(=O)NC1CCC(C#N)CC1 | -25.0 | -25.9 |
| CC(O)=NC1CCC(C#N)CC1 | CC(=O)NC1CCC(C#N)CC1 | -13.0 | -13.5 |
| C=CCN=CCc1ccc(F)cc1 | C=CCNC=Cc1ccc(F)cc1 | 0.6 | 0.7 |
| C=CC=CC=C(O)Cc1ccccc1 | C=CCC=CC(=O)Cc1ccccc1 | -2.8 | -2.3 |
| CC=CC=CC(=O)Cc1ccccc1 | C=CCC=CC(=O)Cc1ccccc1 | 6.5 | 6.9 |
| CC=CC=CC(O)=Cc1ccccc1 | C=CCC=CC(=O)Cc1ccccc1 | 1.2 | 1.3 |
| C=CC=CCC(=O)Cc1ccccc1 | C=CCC=CC(=O)Cc1ccccc1 | 1.9 | 2.4 |